A relaxed molecule: calculated positions (Å); atoms in the order of the SMILES, hydrogens last

Positions:
C1 3.335 -0.115 0.883
O2 2.532 0.947 0.369
C3 1.507 0.563 -0.425
C4 0.700 1.772 -0.842
C5 -0.559 1.906 -0.022
C6 -0.524 1.855 1.368
C7 -1.712 1.959 2.078
N8 -2.913 2.109 1.508
C9 -2.937 2.165 0.175
C10 -1.802 2.069 -0.623
N11 1.319 -0.657 -0.696
C12 0.175 -1.055 -1.513
N13 -0.580 -2.135 -0.927
C14 -1.198 -1.748 0.330
C15 0.212 -3.343 -0.768
H16 4.091 0.365 1.497
H17 3.793 -0.672 0.069
H18 2.730 -0.799 1.475
H19 0.446 1.706 -1.898
H20 1.327 2.651 -0.704
H21 0.414 1.728 1.893
H22 -1.705 1.917 3.159
H23 -3.911 2.286 -0.280
H24 -1.894 2.111 -1.701
H25 0.562 -1.399 -2.473
H26 -0.522 -0.233 -1.692
H27 -1.814 -0.861 0.179
H28 -0.463 -1.531 1.116
H29 -1.840 -2.558 0.674
H30 -0.441 -4.156 -0.452
H31 0.657 -3.613 -1.725
H32 1.017 -3.230 -0.032

Bonds of each atom but hydrogen, with their lengths:
C1: O2 1.427, H16 1.086, H17 1.087, H18 1.088
O2: C1 1.427, C3 1.352
C3: O2 1.352, C4 1.512, N11 1.264
C4: C3 1.512, C5 1.508, H19 1.088, H20 1.088
C5: C4 1.508, C6 1.391, C10 1.390
C6: C5 1.391, C7 1.388, H21 1.082
C7: C6 1.388, N8 1.338, H22 1.082
N8: C7 1.338, C9 1.334
C9: N8 1.334, C10 1.391, H23 1.082
C10: C5 1.390, C9 1.391, H24 1.083
N11: C3 1.264, C12 1.461
C12: N11 1.461, N13 1.442, H25 1.091, H26 1.092
N13: C12 1.442, C14 1.453, C15 1.453
C14: N13 1.453, H27 1.090, H28 1.098, H29 1.089
C15: N13 1.453, H30 1.090, H31 1.089, H32 1.097

Double bond: C3=N11
Aromatic bonds: C5:C6, C5:C10, C6:C7, C7:N8, N8:C9, C9:C10

SMILES: CO/C(Cc1ccncc1)=N/CN(C)C